**Enthalpies of isomers, computed (isolated molecules, 298.15 K)**

C8H11NO4 (±0.2 kcal/mol):

{"isomer": "CC(=O)/C=C\\C(=O)OCNC(C)=O", "delta_h_relative_to_the_lowest_isomer_listed_kcal_per_mol": 2.5}
{"isomer": "CC(=O)/C=C/C(=O)OCNC(C)=O", "delta_h_relative_to_the_lowest_isomer_listed_kcal_per_mol": 0.0}

C8H8FNO (±0.2 kcal/mol):

{"isomer": "C=C/C=C(/CC#N)C(=O)CF", "delta_h_relative_to_the_lowest_isomer_listed_kcal_per_mol": 2.4}
{"isomer": "C=C/C=C(\\CC#N)C(=O)CF", "delta_h_relative_to_the_lowest_isomer_listed_kcal_per_mol": 0.0}

C9H10N8O6S (±0.3 kcal/mol):

{"isomer": "CC(=O)N[C@H](C#N)COC(=O)/C(=N\\O)n1nnc(SC[N+](=O)[O-])n1", "delta_h_relative_to_the_lowest_isomer_listed_kcal_per_mol": 1.2}
{"isomer": "CC(=O)N[C@H](C#N)COC(=O)/C(=N/O)n1nnc(SC[N+](=O)[O-])n1", "delta_h_relative_to_the_lowest_isomer_listed_kcal_per_mol": 0.0}

C11H21NO2 (±0.2 kcal/mol):

{"isomer": "CO[C@H]1NCC[C@H]2CCC[C@H](CO)[C@@H]21", "delta_h_relative_to_the_lowest_isomer_listed_kcal_per_mol": 6.8}
{"isomer": "CO[C@H]1NCC[C@H]2CCC[C@@H](CO)[C@H]21", "delta_h_relative_to_the_lowest_isomer_listed_kcal_per_mol": 4.4}
{"isomer": "CO[C@H]1NCC[C@@H]2CCC[C@H](CO)[C@@H]21", "delta_h_relative_to_the_lowest_isomer_listed_kcal_per_mol": 2.3}
{"isomer": "CO[C@H]1NCC[C@@H]2CCC[C@H](CO)[C@H]21", "delta_h_relative_to_the_lowest_isomer_listed_kcal_per_mol": 0.0}

C10H11NO3 (±0.6 kcal/mol):

{"isomer": "O=[N+]([O-])[C@H]1CC[C@@H]1Oc1ccccc1", "delta_h_relative_to_the_lowest_isomer_listed_kcal_per_mol": 22.3}
{"isomer": "O=[N+]([O-])c1ccc([C@H]2C[C@@H]2CO)cc1", "delta_h_relative_to_the_lowest_isomer_listed_kcal_per_mol": 21.4}
{"isomer": "O=[N+]([O-])[C@H]1C=CCC[C@@H]1c1ccco1", "delta_h_relative_to_the_lowest_isomer_listed_kcal_per_mol": 20.5}
{"isomer": "O=[N+]([O-])c1ccc([C@H]2CC[C@@H]2O)cc1", "delta_h_relative_to_the_lowest_isomer_listed_kcal_per_mol": 16.8}
{"isomer": "O=[N+]([O-])c1ccc([C@H]2CCCO2)cc1", "delta_h_relative_to_the_lowest_isomer_listed_kcal_per_mol": 7.3}
{"isomer": "CC(=O)O[N@]1C[C@H]1Oc1ccccc1", "delta_h_relative_to_the_lowest_isomer_listed_kcal_per_mol": 0.0}

C10H10F2O2 (±0.2 kcal/mol):

{"isomer": "O/C(=C/Oc1ccccc1)CC(F)F", "delta_h_relative_to_the_lowest_isomer_listed_kcal_per_mol": 3.6}
{"isomer": "O/C(=C\\Oc1ccccc1)CC(F)F", "delta_h_relative_to_the_lowest_isomer_listed_kcal_per_mol": 0.0}

C12H19F3O2S (±0.8 kcal/mol):

{"isomer": "CO[C@]1(C(F)(F)F)C[C@@H](C(=O)CC(C)(C)C)[C@@H]1S", "delta_h_relative_to_the_lowest_isomer_listed_kcal_per_mol": 14.4}
{"isomer": "CO[C@H]1C[C@@]2(C(F)(F)F)CCCC[C@]2(OC)CS1", "delta_h_relative_to_the_lowest_isomer_listed_kcal_per_mol": 10.5}
{"isomer": "CC(C)[C@H]1CSC[C@@H](C=O)CC[C@@H]1OC(F)(F)F", "delta_h_relative_to_the_lowest_isomer_listed_kcal_per_mol": 0.1}
{"isomer": "C[C@H]1[C@H](C=O)[C@@](C)(C(F)F)[C@H](S)C[C@]1(F)CCO", "delta_h_relative_to_the_lowest_isomer_listed_kcal_per_mol": 0.0}

C10H15NO2 (±0.2 kcal/mol):

{"isomer": "C=C[C@H](N/C=C/C(=O)O)C1CCC1", "delta_h_relative_to_the_lowest_isomer_listed_kcal_per_mol": 3.3}
{"isomer": "C=C[C@H](N/C=C\\C(=O)O)C1CCC1", "delta_h_relative_to_the_lowest_isomer_listed_kcal_per_mol": 0.0}